**Computed isomers (isolated molecules, 298.15 K)**

C4H7ClO2 (±0.17 kcal/mol)

| isomer | enthalpy above the lowest of these (kcal/mol) |
| --- | --- |
| OCO/C=C/CCl | 0.0 |
| OCO/C=C\CCl | 0.0 |

C14H19NO4S (±0.3 kcal/mol)

| isomer | enthalpy above the lowest of these (kcal/mol) |
| --- | --- |
| CCO[C@H]1O[C@H](/C=N/O)SC[C@H]1[C@@H](O)c1ccccc1 | 0.0 |
| CCO[C@H]1O[C@H](/C=N\O)SC[C@H]1[C@@H](O)c1ccccc1 | 0.7 |
| CCO[C@H]1O[C@@H](/C=N/O)SC[C@@H]1[C@H](O)c1ccccc1 | 2.1 |
| CCO[C@H]1O[C@H](/C=N\O)SC[C@H]1[C@H](O)c1ccccc1 | 6.7 |

C6H8F3NO2 (±0.5 kcal/mol)

| isomer | enthalpy above the lowest of these (kcal/mol) |
| --- | --- |
| C=CCOC(=O)NCC(F)(F)F | 0.0 |
| N#CC[C@H](CO)COC(F)(F)F | 7.1 |
| C=CCN(C=O)COC(F)(F)F | 12.7 |
| C=CCOC(=N)COC(F)(F)F | 23.7 |
| O=CN(C[C@H]1CO1)CC(F)(F)F | 25.2 |
| N=C(CC(F)(F)F)OC[C@H]1CO1 | 34.3 |
| C=CCC[C@H](N=O)OC(F)(F)F | 65.5 |
| C=CC[C@H](COC(F)(F)F)N=O | 67.1 |